# Computed isomers (isolated molecules, 298.15 K)

## C9H10ClNO (±0.9 kJ/mol)

isomer: ΔH relative to the lowest isomer listed (kJ/mol)
NC[C@@H]1O[C@@H]1c1ccc(Cl)cc1: 5.9
NC[C@@H]1O[C@H]1c1ccc(Cl)cc1: 0.0

## C6H10O5S (±2 kJ/mol)

CS(=O)(=O)CC(=O)OC[C@@H]1CO1: 177.3
COCC(=O)OC(=O)C[S@@](C)=O: 142.8
CC(=O)OCC(=O)OC[S@@](C)=O: 79.9
CS(=O)(=O)[C@@H]1C[C@@H](CO)OC1=O: 43.3
COC(=O)[C@@H](O)C(=O)OCSC: 40.8
CS(=O)(=O)[C@@H](CC=O)CC(=O)O: 23.5
CC(=O)O[C@@H](CC(=O)O)[S@@](C)=O: 18.3
CS(=O)(=O)CC(=O)CCC(=O)O: 0.0

## C22H27NO (±4 kJ/mol)

NC[C@@H]1CCCCC[C@@H]1C#Cc1cc(CCO)cc2ccccc12: 52.6
CCOCc1cc(/N=C/C2CCCC2)ccc1Cc1ccccc1: 0.0

## C12H14Cl2N2O2S (±1.2 kJ/mol)

CS(=O)(=O)[C@@H]1CC[C@H](/N=C\c2ccc(Cl)c(Cl)n2)C1: 27.4
CS(=O)(=O)[C@@H]1CC[C@@H](/N=C\c2ccc(Cl)c(Cl)n2)C1: 23.6
CS(=O)(=O)[C@@H]1CC[C@H](/N=C/c2ccc(Cl)c(Cl)n2)C1: 2.8
CS(=O)(=O)[C@@H]1CC[C@@H](/N=C/c2ccc(Cl)c(Cl)n2)C1: 0.0

## C9H12O3 (±0.9 kJ/mol)

C=C[C@@H]1C(=O)OC[C@@H]1CC(C)=O: 3.8
C=C[C@@H]1C(=O)OC[C@H]1CC(C)=O: 0.0

## C6H8FNO2 (±0.8 kJ/mol)

CC(=O)[C@@H]1C(=O)N[C@@H]1CF: 3.0
CC(=O)[C@@H]1C(=O)N[C@H]1CF: 0.0